**Computed conformers (isolated molecules, atoms numbered as in the SMILES, hydrogens last, ±0.4 kJ/mol)**

COCCC(=O)/C=C(/O)c1ccc(N)cc1:

{"conformer": "1", "shape": "C1-O2-C3-C4 172°; O2-C3-C4-C5 -72°; C3-C4-C5-O6 -26°; C4-C5-C7-C8 177°; C7-C8-O9-H25 -169°", "relative_energy_kj_per_mol": 0.0}
{"conformer": "2", "shape": "C1-O2-C3-C4 171°; O2-C3-C4-C5 -71°; C3-C4-C5-O6 -28°; C4-C5-C7-C8 180°; C7-C8-O9-H25 -168°", "relative_energy_kj_per_mol": 0.0}
{"conformer": "3", "shape": "C1-O2-C3-C4 174°; O2-C3-C4-C5 -68°; C3-C4-C5-O6 -48°; C4-C5-C7-C8 26°; C7-C8-O9-H25 9°", "relative_energy_kj_per_mol": 1.2}
{"conformer": "4", "shape": "C1-O2-C3-C4 -178°; O2-C3-C4-C5 56°; C3-C4-C5-O6 -123°; C4-C5-C7-C8 -154°; C7-C8-O9-H25 -167°", "relative_energy_kj_per_mol": 1.9}
{"conformer": "5", "shape": "C1-O2-C3-C4 -82°; O2-C3-C4-C5 -85°; C3-C4-C5-O6 -32°; C4-C5-C7-C8 -47°; C7-C8-O9-H25 162°", "relative_energy_kj_per_mol": 7.4}

COCCC(=O)/C=C(\O)c1ccc(N)cc1:

{"conformer": "1", "shape": "C1-O2-C3-C4 180°; O2-C3-C4-C5 -68°; C3-C4-C5-O6 -88°; C4-C5-C7-C8 -179°; C7-C8-O9-H25 1°; hydrogen bond O9-H···O6 1.61 Å", "relative_energy_kj_per_mol": 0.0}
{"conformer": "2", "shape": "C1-O2-C3-C4 74°; O2-C3-C4-C5 -81°; C3-C4-C5-O6 -45°; C4-C5-C7-C8 179°; C7-C8-O9-H25 0°; hydrogen bond O9-H···O6 1.59 Å", "relative_energy_kj_per_mol": 2.6}
{"conformer": "3", "shape": "C1-O2-C3-C4 75°; O2-C3-C4-C5 173°; C3-C4-C5-O6 12°; C4-C5-C7-C8 -180°; C7-C8-O9-H25 0°; hydrogen bond O9-H···O6 1.62 Å", "relative_energy_kj_per_mol": 5.8}
{"conformer": "4", "shape": "C1-O2-C3-C4 -79°; O2-C3-C4-C5 -177°; C3-C4-C5-O6 -17°; C4-C5-C7-C8 179°; C7-C8-O9-H25 0°; hydrogen bond O9-H···O6 1.61 Å", "relative_energy_kj_per_mol": 5.8}
{"conformer": "5", "shape": "C1-O2-C3-C4 -76°; O2-C3-C4-C5 -75°; C3-C4-C5-O6 -144°; C4-C5-C7-C8 179°; C7-C8-O9-H25 0°; hydrogen bond O9-H···O6 1.60 Å", "relative_energy_kj_per_mol": 6.3}

COCCC(=O)/C=C(/O)c1ccc([N+](=O)[O-])cc1:

{"conformer": "1", "shape": "C1-O2-C3-C4 176°; O2-C3-C4-C5 -65°; C3-C4-C5-O6 -50°; C4-C5-C7-C8 -161°; C7-C8-O9-H27 -168°", "relative_energy_kj_per_mol": 0.0}
{"conformer": "2", "shape": "C1-O2-C3-C4 178°; O2-C3-C4-C5 -66°; C3-C4-C5-O6 -85°; C4-C5-C7-C8 177°; C7-C8-O9-H27 -5°", "relative_energy_kj_per_mol": 0.2}
{"conformer": "3", "shape": "C1-O2-C3-C4 -180°; O2-C3-C4-C5 180°; C3-C4-C5-O6 0°; C4-C5-C7-C8 177°; C7-C8-O9-H27 -172°", "relative_energy_kj_per_mol": 1.0}
{"conformer": "4", "shape": "C1-O2-C3-C4 -173°; O2-C3-C4-C5 73°; C3-C4-C5-O6 25°; C4-C5-C7-C8 177°; C7-C8-O9-H27 -172°", "relative_energy_kj_per_mol": 2.2}
{"conformer": "5", "shape": "C1-O2-C3-C4 173°; O2-C3-C4-C5 -70°; C3-C4-C5-O6 -35°; C4-C5-C7-C8 -176°; C7-C8-O9-H27 172°", "relative_energy_kj_per_mol": 2.3}

COCCC(=O)/C=C(\O)c1ccc([N+](=O)[O-])cc1:

{"conformer": "1", "shape": "C1-O2-C3-C4 -176°; O2-C3-C4-C5 65°; C3-C4-C5-O6 58°; C4-C5-C7-C8 180°; C7-C8-O9-H27 -1°; hydrogen bond O9-H···O6 1.61 Å", "relative_energy_kj_per_mol": 0.0}
{"conformer": "2", "shape": "C1-O2-C3-C4 174°; O2-C3-C4-C5 -64°; C3-C4-C5-O6 -60°; C4-C5-C7-C8 -179°; C7-C8-O9-H27 0°; hydrogen bond O9-H···O6 1.61 Å", "relative_energy_kj_per_mol": 0.4}
{"conformer": "3", "shape": "C1-O2-C3-C4 -178°; O2-C3-C4-C5 67°; C3-C4-C5-O6 88°; C4-C5-C7-C8 179°; C7-C8-O9-H27 -1°; hydrogen bond O9-H···O6 1.62 Å", "relative_energy_kj_per_mol": 0.8}
{"conformer": "4", "shape": "C1-O2-C3-C4 177°; O2-C3-C4-C5 -70°; C3-C4-C5-O6 -99°; C4-C5-C7-C8 -179°; C7-C8-O9-H27 1°; hydrogen bond O9-H···O6 1.62 Å", "relative_energy_kj_per_mol": 1.1}
{"conformer": "5", "shape": "C1-O2-C3-C4 -179°; O2-C3-C4-C5 -179°; C3-C4-C5-O6 2°; C4-C5-C7-C8 180°; C7-C8-O9-H27 0°; hydrogen bond O9-H···O6 1.63 Å", "relative_energy_kj_per_mol": 1.5}

COCCC(=O)/C=C(/O)c1ccncc1:

{"conformer": "1", "shape": "C1-O2-C3-C4 174°; O2-C3-C4-C5 -65°; C3-C4-C5-O6 -45°; C4-C5-C7-C8 -158°; C7-C8-O9-H24 -169°", "relative_energy_kj_per_mol": 0.0}
{"conformer": "2", "shape": "C1-O2-C3-C4 -180°; O2-C3-C4-C5 180°; C3-C4-C5-O6 2°; C4-C5-C7-C8 179°; C7-C8-O9-H24 172°", "relative_energy_kj_per_mol": 0.4}
{"conformer": "3", "shape": "C1-O2-C3-C4 180°; O2-C3-C4-C5 179°; C3-C4-C5-O6 2°; C4-C5-C7-C8 176°; C7-C8-O9-H24 -173°", "relative_energy_kj_per_mol": 0.5}
{"conformer": "4", "shape": "C1-O2-C3-C4 175°; O2-C3-C4-C5 -62°; C3-C4-C5-O6 -55°; C4-C5-C7-C8 -152°; C7-C8-O9-H24 6°", "relative_energy_kj_per_mol": 0.9}
{"conformer": "5", "shape": "C1-O2-C3-C4 180°; O2-C3-C4-C5 -68°; C3-C4-C5-O6 -90°; C4-C5-C7-C8 174°; C7-C8-O9-H24 -5°", "relative_energy_kj_per_mol": 1.7}

COCCC(=O)/C=C(\O)c1ccncc1:

{"conformer": "1", "shape": "C1-O2-C3-C4 176°; O2-C3-C4-C5 -65°; C3-C4-C5-O6 -60°; C4-C5-C7-C8 -180°; C7-C8-O9-H24 0°; hydrogen bond O9-H···O6 1.62 Å", "relative_energy_kj_per_mol": 0.0}
{"conformer": "2", "shape": "C1-O2-C3-C4 178°; O2-C3-C4-C5 -64°; C3-C4-C5-O6 -74°; C4-C5-C7-C8 -180°; C7-C8-O9-H24 1°; hydrogen bond O9-H···O6 1.63 Å", "relative_energy_kj_per_mol": 0.1}
{"conformer": "3", "shape": "C1-O2-C3-C4 178°; O2-C3-C4-C5 -64°; C3-C4-C5-O6 -68°; C4-C5-C7-C8 -180°; C7-C8-O9-H24 1°; hydrogen bond O9-H···O6 1.62 Å", "relative_energy_kj_per_mol": 0.1}
{"conformer": "4", "shape": "C1-O2-C3-C4 179°; O2-C3-C4-C5 -68°; C3-C4-C5-O6 -97°; C4-C5-C7-C8 -178°; C7-C8-O9-H24 1°; hydrogen bond O9-H···O6 1.63 Å", "relative_energy_kj_per_mol": 0.6}
{"conformer": "5", "shape": "C1-O2-C3-C4 -179°; O2-C3-C4-C5 -180°; C3-C4-C5-O6 1°; C4-C5-C7-C8 -180°; C7-C8-O9-H24 0°; hydrogen bond O9-H···O6 1.64 Å", "relative_energy_kj_per_mol": 0.8}